# Calculated conformers of C=C[C@@H]1CCO[C@H]2C[C@@H](N)NC[C@@H]12 (gas phase, atoms numbered as in the SMILES, hydrogens last, machine-learned potential, ±0.004 eV)

conformer,shape,ΔE (eV)
1,C1-C2-C3-C4 -117°; C8-C9-N10-H26 54°,0.000
2,C1-C2-C3-C4 -6°; C8-C9-N10-H26 175°,0.004
3,C1-C2-C3-C4 121°; C8-C9-N10-H26 -174°,0.066
4,C1-C2-C3-C4 -123°; C8-C9-N10-H26 -174°,0.085
5,C1-C2-C3-C4 125°; C8-C9-N10-H26 -175°,0.095